Calculated heats of reaction (gas phase, 298.15 K, ±0.6 kcal/mol)

reaction	type	heat of reaction (kcal/mol)	Gibbs energy of reaction (kcal/mol)
O=CC1CNC(F)C1 + water (O) -> OC(O)C1CNC(F)C1	hydration of the carbonyl group	-9.5	2.7
C=CCC(=O)NCSC + chlorine (ClCl) -> C=CC(Cl)C(=O)NCSC + hydrogen chloride (Cl)	chlorination of a saturated carbon	-28.0	-26.7
CC#CC#CCC(=O)O + methylamine (CN) -> CC#CC#CCC(=O)NC + water (O)	condensation of the acid with methylamine	-10.2	-9.5